Enthalpies of homolysis (calculated, gas phase, 298.15 K, some bonds left out, ±0.02 eV)

**C=COC(C=CSC)CC**

bond	radicals formed	enthalpy of homolysis (eV)
C-O	vinyl radical, [CH]=C + CCC([O])C=CSC	4.432
C-O	C=C[O] + CC[CH]C=CSC	2.219
C-C	C=CO[CH]CC + [CH]=CSC	4.346
C-S	[CH]=CC(CC)OC=C + C[S]	3.752
C-S	C=COC(C=C[S])CC + methyl radical, [CH3]	2.922
C-C	C=CO[CH]C=CSC + ethyl radical, [CH2]C	3.139
C-C	[CH2]C(C=CSC)OC=C + methyl radical, [CH3]	3.955
C-H	[CH]=COC(C=CSC)CC + hydrogen atom, [H]	4.914
C-H	C=[C]OC(C=CSC)CC + hydrogen atom, [H]	4.778
C-H	C=CO[C](C=CSC)CC + hydrogen atom, [H]	3.561
C-H	C=COC([C]=CSC)CC + hydrogen atom, [H]	4.763
C-H	C=COC(C=[C]SC)CC + hydrogen atom, [H]	4.480
C-H	[CH2]SC=CC(CC)OC=C + hydrogen atom, [H]	4.084
C-H	C=COC([CH]C)C=CSC + hydrogen atom, [H]	4.319
C-H	[CH2]CC(C=CSC)OC=C + hydrogen atom, [H]	4.428

**CC(=O)CCc1cccc(-c2ccccc2)c1**

bond	radicals formed	enthalpy of homolysis (eV)
C-C	methyl radical, [CH3] + O=[C]CCc1cccc(-c2ccccc2)c1	3.685
C-C	acetyl radical, C[C]=O + [CH2]Cc1cccc(-c2ccccc2)c1	3.682
C-C	[CH2]C(C)=O + [CH2]c1cccc(-c2ccccc2)c1	3.165
C-C	[CH2]CC(C)=O + [c]1cccc(-c2ccccc2)c1	4.491
C-C	CC(=O)CCc1c[c]ccc1 + phenyl radical, [c]1ccccc1	5.128
C-H	[CH2]C(=O)CCc1cccc(-c2ccccc2)c1 + hydrogen atom, [H]	4.183
C-H	CC(=O)[CH]Cc1cccc(-c2ccccc2)c1 + hydrogen atom, [H]	3.995
C-H	CC(=O)C[CH]c1cccc(-c2ccccc2)c1 + hydrogen atom, [H]	3.850
C-H	CC(=O)CCc1[c]ccc(-c2ccccc2)c1 + hydrogen atom, [H]	4.879
C-H	CC(=O)CCc1c[c]cc(-c2ccccc2)c1 + hydrogen atom, [H]	4.875
C-H	CC(=O)CCc1cc[c]c(-c2ccccc2)c1 + hydrogen atom, [H]	4.885
C-H	CC(=O)CCc1cccc(-c2[c]cccc2)c1 + hydrogen atom, [H]	4.903
C-H	CC(=O)CCc1cccc(-c2c[c]ccc2)c1 + hydrogen atom, [H]	4.881
C-H	CC(=O)CCc1cccc(-c2cc[c]cc2)c1 + hydrogen atom, [H]	4.895
C-H	CC(=O)CCc1[c]c(-c2ccccc2)ccc1 + hydrogen atom, [H]	4.902

**CC(C)(C)c1cc(Br)no1**

bond	radicals formed	enthalpy of homolysis (eV)
C-C	methyl radical, [CH3] + C[C](C)c1cc(Br)no1	3.260
C-C	tert-butyl radical, C[C](C)C + Brc1c[c]on1	4.765
C-Br	CC(C)(C)c1c[c]no1 + bromine atom, [Br]	3.608
C-H	[CH2]C(C)(C)c1cc(Br)no1 + hydrogen atom, [H]	4.473
C-H	CC(C)(C)c1[c]c(Br)no1 + hydrogen atom, [H]	5.299

**OB(O)C=Cc1ccc(Cl)cc1**

bond	radicals formed	enthalpy of homolysis (eV)
B-O	hydroxyl radical, [OH] + O[B]C=Cc1ccc(Cl)cc1	6.403
C-B	O[B]O + [CH]=Cc1ccc(Cl)cc1	5.055
C-C	[CH]=CB(O)O + Clc1cc[c]cc1	5.005
C-Cl	OB(O)C=Cc1cc[c]cc1 + chlorine atom, [Cl]	4.215
O-H	[O]B(O)C=Cc1ccc(Cl)cc1 + hydrogen atom, [H]	4.989
C-H	OB(O)[C]=Cc1ccc(Cl)cc1 + hydrogen atom, [H]	4.549
C-H	OB(O)C=[C]c1ccc(Cl)cc1 + hydrogen atom, [H]	4.389
C-H	OB(O)C=Cc1[c]cc(Cl)cc1 + hydrogen atom, [H]	4.870
C-H	OB(O)C=Cc1c[c]c(Cl)cc1 + hydrogen atom, [H]	4.958

**C#CCOC(=O)C(C)O**

bond	radicals formed	enthalpy of homolysis (eV)
C-C	[C]#C + [CH2]OC(=O)C(C)O	5.260
C-O	C#C[CH2] + CC(O)C([O])=O	3.324
C-O	C#CC[O] + CC(O)[C]=O	4.377
C-C	C#CCO[C]=O + C[CH]O	3.923
C-C	C#CCOC(=O)[CH]O + methyl radical, [CH3]	3.305
C-O	C#CCOC(=O)[CH]C + hydroxyl radical, [OH]	3.863
C-H	[C]#CCOC(=O)C(C)O + hydrogen atom, [H]	5.802
C-H	C#C[CH]OC(=O)C(C)O + hydrogen atom, [H]	3.811
C-H	C#CCOC(=O)[C](C)O + hydrogen atom, [H]	3.547
C-H	C#CCOC(=O)C([CH2])O + hydrogen atom, [H]	4.460
O-H	C#CCOC(=O)C(C)[O] + hydrogen atom, [H]	4.768

**CCCC(=O)COOC**

bond	radicals formed	enthalpy of homolysis (eV)
C-C	methyl radical, [CH3] + [CH2]CC(=O)COOC	3.878
C-C	ethyl radical, [CH2]C + [CH2]C(=O)COOC	3.599
C-C	[CH2]CC + COOC[C]=O	3.666
C-O	[CH2]C(=O)CCC + CO[O]	2.688
O-O	CCCC(=O)C[O] + methoxy radical, C[O]	1.648
C-O	CCCC(=O)CO[O] + methyl radical, [CH3]	2.978
C-H	[CH2]CCC(=O)COOC + hydrogen atom, [H]	4.400
C-H	C[CH]CC(=O)COOC + hydrogen atom, [H]	4.285
C-H	CC[CH]C(=O)COOC + hydrogen atom, [H]	3.964